Geometry, computed (gas phase, Å, at the energy minimum):

CS[C@@H](CN)CCCl, C5H12ClNS

20
C5H12ClNS
C -2.0917 -0.5613 1.5421
H 0.9462 -1.7257 -1.2038
H 0.8444 2.2984 1.1966
N -0.4503 -0.6243 -2.2779
H 0.8226 1.4860 -1.1885
H -0.7000 -1.9902 -0.6389
H -1.3589 -0.1983 -2.1401
C 1.6829 1.7898 0.7311
C 0.2024 -0.1678 0.0434
H -2.3100 -1.4780 0.9993
H -3.0236 -0.1437 1.9151
H -1.4350 -0.7739 2.3830
H 2.4029 2.5189 0.3738
C -0.0114 -1.2303 -1.0269
H -0.5557 -1.3291 -2.9940
S -1.3509 0.6821 0.4698
H 0.5501 -0.6563 0.9560
H 2.0978 0.3508 -0.7975
Cl 2.5058 0.8807 2.0414
C 1.2324 0.8721 -0.3840

Rotational constants (GHz): 1.787, 0.849, 0.685

CS[C@@H](CN)CS(C)(=O)=O, C5H13NO2S2

23
C5H13NO2S2
H -1.6759 -1.7570 -0.6616
H 0.0683 -1.7430 -3.2122
C 0.7531 0.5596 0.2635
H 1.0365 -3.1897 -2.8860
O -0.9807 2.4377 -0.2758
N -1.0474 -1.6814 1.3171
H 1.4805 3.4293 0.5893
S 1.2175 -1.6721 -1.0979
H 0.2886 3.8901 1.8364
C 0.3436 -2.4722 -2.4533
O -1.0269 1.4169 1.9878
S -0.2849 1.8834 0.8494
C 0.8820 3.0775 1.4242
H 1.4971 2.6304 2.2003
H -0.5386 -3.0025 -2.1050
H -0.3166 0.1070 -1.5328
H 1.5652 1.0182 -0.3002
C -1.2522 -1.0352 0.0376
H -0.2463 -2.2985 1.2876
H -0.9081 -0.9923 2.0436
H -2.0026 -0.2551 0.1663
H 1.1600 0.0659 1.1465
C -0.0122 -0.4171 -0.6248

Rotational constants (GHz): 1.803, 0.568, 0.513